**Computed geometry (gas phase, Å, at the energy minimum)**

34
C14H17NO2
H -0.9995 -2.1931 -1.4538
H -0.7962 1.7293 3.3160
H 1.4781 -2.3698 -1.7796
N 1.3380 3.2858 3.0140
C -0.3704 -2.7413 2.4269
H 2.0999 3.0949 0.4762
C 0.7310 2.5089 2.0222
H -1.1591 -3.1898 3.0201
H -1.7358 1.3384 -2.4766
H 1.0872 1.6636 -1.2423
C -0.4116 0.8393 0.0521
O 0.0772 -1.9264 0.2809
H 0.0011 -1.8422 2.9164
H 1.6273 -0.6567 -1.4124
C 0.9662 -1.4101 -1.8440
C -0.9317 0.8920 1.3458
H -2.0443 -0.2956 -0.6502
H -0.4524 0.5583 -4.3417
C -0.3359 0.0727 -3.3804
H 0.4652 -3.4288 2.3190
H 1.8288 4.0907 2.6616
H 0.7231 3.5396 3.7691
H 1.5524 -0.8124 -3.8325
H -1.7949 0.2861 1.5942
C -1.0625 0.4998 -2.3459
C 0.6803 1.6553 -0.2398
C 1.2483 2.4751 0.7272
C -0.3726 1.7078 2.3196
C -1.0178 -0.1023 -0.9672
O -2.0651 -2.4323 0.7448
C -0.3056 -1.4660 -1.0278
C 0.6389 -1.0646 -3.2916
C -0.9079 -2.3668 1.0784
H 0.2199 -1.9391 -3.7988
SMILES: CC(=O)O[C@@H]1CCC=C[C@@H]1c1ccc(N)cc1

34
C14H17NO2
C 0.1540 -2.0096 -0.8620
H 0.4676 1.3448 2.0433
O 2.9957 0.1547 1.1347
H 0.5467 -2.9799 -0.5598
H -0.2863 -0.2579 -3.8417
C -0.5594 1.2118 1.7246
C 4.5815 -0.5350 -0.5378
C 0.9292 -0.9048 -0.1761
C -0.0581 -0.4382 -2.7977
C -2.1432 0.6103 0.0385
C 0.1940 -1.8557 -2.3783
H -0.8773 -1.9459 -0.5091
H 4.5996 0.0455 -1.4587
C -0.8158 0.7821 0.4203
C 0.0029 0.5967 -1.9577
H -4.8465 1.7096 2.7048
N -3.9632 1.4931 3.1360
C -2.9219 1.2935 2.2233
H -1.3689 1.7904 3.6229
H 1.1292 1.2068 -0.2711
H -2.3709 0.2831 -0.9675
C -1.5915 1.4628 2.6153
H -3.7471 2.1534 3.8642
H 1.1665 -2.1758 -2.7600
O 2.2877 -0.9966 -0.6654
C 0.3489 0.4774 -0.5005
H -0.5465 -2.5129 -2.8371
H -0.2047 1.5952 -2.3240
H 5.3347 -0.1621 0.1469
H -4.2102 0.7231 0.6054
H 0.9521 -1.0418 0.9032
H 4.7798 -1.5722 -0.7965
C 3.2265 -0.4080 0.0931
C -3.1850 0.8619 0.9247
SMILES: CC(=O)O[C@@H]1CCC=C[C@H]1c1ccc(N)cc1

22
C7H12N2O
N 0.7437 1.8239 -1.1748
H 1.8179 -0.6975 -1.0634
N -2.1763 1.5877 -1.0217
H -1.0726 1.1005 0.6647
C 1.2576 -0.0431 -0.3949
C 1.8129 1.3922 -0.4388
H 0.4043 2.7512 -1.3728
H 1.0895 -2.7668 0.3193
C 1.1497 -0.6680 0.9856
O 2.7829 1.9447 0.0103
H 2.1621 -0.7012 1.3966
C -1.2832 0.6691 -0.3141
H -0.1952 0.1361 -2.0843
H -2.5329 1.1507 -1.8617
C 0.0049 0.5617 -1.0982
H -0.8742 -3.4516 1.5646
C 0.5730 -2.0489 0.9489
H -2.9788 1.8131 -0.4509
H -1.0448 -1.7495 2.2641
H 0.5647 -0.0354 1.6547
C -0.5064 -2.4378 1.6250
H -1.6987 -0.3313 -0.1583
SMILES: C=CC[C@@H]1C(=O)N[C@@H]1CN

12
C4H6ClN
H -0.9392 2.1161 0.3147
C 0.1153 0.2816 0.6879
H 1.0710 0.7731 0.8527
H -1.7720 0.6685 -0.2624
C -0.7990 1.1450 -0.1515
H -0.3624 1.2892 -1.1396
N 1.5582 -0.8906 -2.2226
H -0.6073 -1.6122 -0.0440
Cl -0.5927 0.0469 2.3171
C 1.0240 -1.0060 -1.2040
C 0.3479 -1.1047 0.0899
H 0.9563 -1.7068 0.7618
SMILES: C[C@@H](Cl)CC#N

20
C10H9Cl
H 0.6680 -0.2908 1.8611
H 4.0497 -3.2928 0.6522
H 3.2325 -2.8632 -0.9488
H -0.2248 -0.0951 -1.8497
C -2.5790 2.0619 -0.7704
C -0.5155 0.4574 0.2143
H 1.3240 -1.2718 -0.9613
C -0.8034 0.4977 -1.1559
C 1.3956 -1.1685 0.1155
H 2.5095 -1.8314 1.8490
C -1.8259 1.2913 -1.6499
C 0.5539 -0.3604 0.7839
H -2.0432 1.3203 -2.7072
H -1.0855 1.2282 2.1328
H -2.9109 2.6498 1.2622
C -1.2913 1.2440 1.0707
C -2.3194 2.0451 0.5912
C 3.2858 -2.7417 0.1248
C 2.4345 -1.9352 0.7723
Cl -3.8546 3.0552 -1.3867
SMILES: C=C/C=C/c1ccc(Cl)cc1